Tautomers, calculated (isolated molecules, 298.15 K, ±1.7 to 4 kJ/mol)

{"tautomer_a": "Cc1cccc2c1N(C(C)c1ncn[nH]1)CN2", "tautomer_b": "Cc1cccc2c1N(C(C)c1nnc[nH]1)CN2", "delta_h_a_to_b_kj_per_mol": 20, "delta_g_a_to_b_kj_per_mol": 18}
{"tautomer_a": "Cc1cccc2c1N(C(C)c1ncn[nH]1)CN2", "tautomer_b": "Cc1cccc2c1N(C(C)c1nc[nH]n1)CN2", "delta_h_a_to_b_kj_per_mol": 8, "delta_g_a_to_b_kj_per_mol": 6}
{"tautomer_a": "Cc1ccccc1Cc1ncnn1C(=O)NC1CCCOC1", "tautomer_b": "Cc1ccccc1C=C1NC=NN1C(O)=NC1CCCOC1", "delta_h_a_to_b_kj_per_mol": 154, "delta_g_a_to_b_kj_per_mol": 152}
{"tautomer_a": "Cc1ccccc1Cc1ncnn1C(=O)NC1CCCOC1", "tautomer_b": "Cc1ccccc1C=C1N=CNN1C(=O)NC1CCCOC1", "delta_h_a_to_b_kj_per_mol": 141, "delta_g_a_to_b_kj_per_mol": 139}
{"tautomer_a": "Cc1ccccc1Cc1ncnn1C(=O)NC1CCCOC1", "tautomer_b": "Cc1ccccc1C=C1NC=NN1C(=O)NC1CCCOC1", "delta_h_a_to_b_kj_per_mol": 86, "delta_g_a_to_b_kj_per_mol": 82}
{"tautomer_a": "Cc1ccccc1Nc1ccccc1S", "tautomer_b": "Cc1ccccc1N=C1CCC=CC1=S", "delta_h_a_to_b_kj_per_mol": 120, "delta_g_a_to_b_kj_per_mol": 119}
{"tautomer_a": "Cc1ccccc1Nc1ccccc1S", "tautomer_b": "Cc1ccccc1N=C1CC=CC=C1S", "delta_h_a_to_b_kj_per_mol": 91, "delta_g_a_to_b_kj_per_mol": 88}
{"tautomer_a": "Cc1ccccc1Nc1ccccc1S", "tautomer_b": "Cc1ccccc1NC1=CCC=CC1=S", "delta_h_a_to_b_kj_per_mol": 85, "delta_g_a_to_b_kj_per_mol": 86}
{"tautomer_a": "Cc1ccccc1Nc1ccccc1S", "tautomer_b": "Cc1ccccc1N=C1CC=CCC1=S", "delta_h_a_to_b_kj_per_mol": 138, "delta_g_a_to_b_kj_per_mol": 136}
{"tautomer_a": "Cc1ccccc1OC(=O)C(F)(F)c1cc(C(C)C)ncn1", "tautomer_b": "CC(C)=C1C=C(C(F)(F)C(=O)Oc2ccccc2C)N=CN1", "delta_h_a_to_b_kj_per_mol": 66, "delta_g_a_to_b_kj_per_mol": 62}
{"tautomer_a": "Cc1ccccc1OC(=O)C(F)(F)c1cc(C(C)C)ncn1", "tautomer_b": "CC(C)=C1C=C(C(F)(F)C(=O)Oc2ccccc2C)NC=N1", "delta_h_a_to_b_kj_per_mol": 70, "delta_g_a_to_b_kj_per_mol": 66}
{"tautomer_a": "Cc1ccccc1S(=O)(=O)Nc1ccncn1", "tautomer_b": "Cc1ccccc1S(=O)(=O)N=c1cc[nH]cn1", "delta_h_a_to_b_kj_per_mol": 56, "delta_g_a_to_b_kj_per_mol": 53}
{"tautomer_a": "Cc1ccccc1S(=O)(=O)Nc1ccncn1", "tautomer_b": "Cc1ccccc1S(=O)(=O)N=c1ccnc[nH]1", "delta_h_a_to_b_kj_per_mol": 14, "delta_g_a_to_b_kj_per_mol": 14}
{"tautomer_a": "Cc1cccn1P(CC(N)=O)CC(F)(F)F", "tautomer_b": "Cc1cccn1P(C=C(N)O)CC(F)(F)F", "delta_h_a_to_b_kj_per_mol": 72, "delta_g_a_to_b_kj_per_mol": 71}
{"tautomer_a": "Cc1cccn1P(CC(N)=O)CC(F)(F)F", "tautomer_b": "Cc1cccn1P(CC(=N)O)CC(F)(F)F", "delta_h_a_to_b_kj_per_mol": 56, "delta_g_a_to_b_kj_per_mol": 58}
{"tautomer_a": "Cc1cccnc1NS(=O)(=O)c1ncno1", "tautomer_b": "Cc1ccc[nH]c1=NS(=O)(=O)c1ncno1", "delta_h_a_to_b_kj_per_mol": -8, "delta_g_a_to_b_kj_per_mol": -6}
{"tautomer_a": "Cc1ccnc(NN)n1", "tautomer_b": "C=C1C=CNC(=NN)N1", "delta_h_a_to_b_kj_per_mol": 82, "delta_g_a_to_b_kj_per_mol": 82}
{"tautomer_a": "Cc1ccnc(NN)n1", "tautomer_b": "Cc1ccnc(=NN)[nH]1", "delta_h_a_to_b_kj_per_mol": 63, "delta_g_a_to_b_kj_per_mol": 64}
{"tautomer_a": "Cc1ccnc(NN)n1", "tautomer_b": "C=C1C=CN=C(NN)N1", "delta_h_a_to_b_kj_per_mol": 81, "delta_g_a_to_b_kj_per_mol": 85}